Reaction thermochemistry (calculated, isolated molecules, 298.15 K, ±1.1 kcal/mol)

reaction,type,reaction enthalpy (kcal/mol),Gibbs energy of reaction (kcal/mol),log10 K
FC(F)(F)Oc1ncnc2c1ncc1ccccc12 + ClCl (chlorine) ⇌ FC(F)(F)Oc1ncnc2c1ncc1c(Cl)cccc12 + Cl (hydrogen chloride),chlorination of the aromatic ring,-27.7,-27.1,19.9
FC(F)(F)Oc1nnccc1Cc1cccc2ccsc12 + C (methane) ⇌ Cc1cccc2ccsc12 + Cc1ccnnc1OC(F)(F)F,exchange of groups with methane,2.5,-1.2,0.9